Computed bond lengths and angles (gas phase, atoms numbered as in the SMILES, hydrogens last)

C[C@@H]1C[C@@H](N(C)C)CO1

bond,length (Å)
C1-C2,1.507
C2-C3,1.536
C3-C4,1.540
C4-N5,1.456
N5-C6,1.454
N5-C7,1.454
C4-C8,1.531
C8-O9,1.412
O9-C2,1.426
C1-H10,1.089
C1-H11,1.090
C1-H12,1.088
C2-H13,1.097
C3-H14,1.089
C3-H15,1.089
C4-H16,1.103
C6-H17,1.088
C6-H18,1.088
C6-H19,1.102
C7-H20,1.089
C7-H21,1.087
C7-H22,1.101
C8-H23,1.087
C8-H24,1.098

angle,value (degrees)
C1-C2-C3,115.3
C1-C2-O9,109.0
C3-C2-O9,105.0
C2-C3-C4,104.4
C3-C4-N5,113.1
C3-C4-C8,102.1
N5-C4-C8,113.1
C4-N5-C6,110.6
C4-N5-C7,110.3
C6-N5-C7,108.9
C4-C8-O9,104.9
C8-O9-C2,105.1

C[C@@H]1C[C@H](N(C)C)CO1

bond,length (Å)
C1-C2,1.508
C2-C3,1.517
C3-C4,1.524
C4-N5,1.454
N5-C6,1.453
N5-C7,1.454
C4-C8,1.537
C8-O9,1.425
O9-C2,1.427
C1-H10,1.090
C1-H11,1.089
C1-H12,1.088
C2-H13,1.099
C3-H14,1.088
C3-H15,1.092
C4-H16,1.105
C6-H17,1.102
C6-H18,1.089
C6-H19,1.087
C7-H20,1.102
C7-H21,1.088
C7-H22,1.088
C8-H23,1.092
C8-H24,1.091

angle,value (degrees)
C1-C2-C3,115.6
C1-C2-O9,108.8
C3-C2-O9,104.2
C2-C3-C4,101.8
C3-C4-N5,114.3
C3-C4-C8,102.0
N5-C4-C8,112.2
C4-N5-C6,110.8
C4-N5-C7,110.1
C6-N5-C7,109.2
C4-C8-O9,107.3
C8-O9-C2,109.1